# Computed interaction energies (isolated molecules, molecules kept rigid in the shapes that they have in contact, zero with the same shapes far apart, machine-learned potential, ±0.1 kcal/mol)

## OCC(F)(F)F and 2-pyridone, O=c1cccc[nH]1, H···O

distance (Å): interaction energy (kcal/mol)
- 1.30: -5.8
- 1.50: -14.2
- 1.70: -16.0
- 1.90: -15.1
- 2.10: -13.1
- 2.40: -10.0
- 2.70: -7.4
- 3.20: -4.4
- 3.70: -2.7
- 4.70: -1.2
- 5.70: -0.6
- 7.70: -0.3

## [SiH3]C1CC1 and chlorobenzene, Clc1ccccc1, C···Cl

- 3.65: -1.8
- 3.85: -3.2
- 4.05: -3.5
- 4.25: -3.4
- 4.45: -3.0
- 4.75: -2.3
- 5.05: -1.7
- 5.55: -1.1
- 6.05: -0.6
- 7.05: -0.3
- 8.05: -0.1
- 10.05: 0.0

## CC(=S)CN and hydrogen fluoride, F, N···H

- 1.26: -3.0
- 1.46: -12.5
- 1.66: -14.5
- 1.86: -13.5
- 2.06: -11.5
- 2.36: -8.5
- 2.66: -6.1
- 3.16: -3.6
- 3.66: -2.2
- 4.66: -0.9
- 5.66: -0.5
- 7.66: -0.2

## OC=O and ethylene glycol, OCCO, H···O

- 1.33: -3.1
- 1.53: -12.2
- 1.73: -14.1
- 1.93: -13.2
- 2.13: -11.2
- 2.43: -8.1
- 2.73: -5.6
- 3.23: -3.0
- 3.73: -1.6
- 4.73: -0.5
- 5.73: -0.2
- 7.73: 0.0

## O[C@@H](Cl)[C@@H]1CO1 and hydrogen cyanide, C#N, O···C

- 2.51: -2.0
- 2.71: -4.0
- 2.91: -4.4
- 3.11: -4.2
- 3.31: -3.7
- 3.61: -2.9
- 3.91: -2.2
- 4.41: -1.4
- 4.91: -1.0
- 5.91: -0.5
- 6.91: -0.3
- 8.91: -0.1

## vinyl chloride, C=CCl and methylamine, CN, Cl···C

- 3.48: -2.0
- 3.68: -3.5
- 3.88: -3.9
- 4.08: -3.7
- 4.28: -3.3
- 4.58: -2.5
- 4.88: -1.9
- 5.38: -1.2
- 5.88: -0.7
- 6.88: -0.3
- 7.88: -0.2
- 9.88: -0.1